**Computed conformers (gas phase, atoms numbered as in the SMILES, hydrogens last, machine-learned potential, ±0.4 kJ/mol)**

O=C(N[C@H]1CC[C@@H]2NCCCCC[C@H]21)N1CN[C@@H]2CCC[C@H]21

{"conformer": "1", "shape": "O1-C2-N3-C4 -12°; C2-N3-C4-C5 166°; O1-C2-N15-C16 -18°", "relative_energy_kj_per_mol": 0.0}
{"conformer": "2", "shape": "O1-C2-N3-C4 -10°; C2-N3-C4-C5 159°; O1-C2-N15-C16 -19°", "relative_energy_kj_per_mol": 0.7}
{"conformer": "3", "shape": "O1-C2-N3-C4 9°; C2-N3-C4-C5 75°; O1-C2-N15-C16 148°", "relative_energy_kj_per_mol": 0.7}
{"conformer": "4", "shape": "O1-C2-N3-C4 -7°; C2-N3-C4-C5 -54°; O1-C2-N15-C16 -16°", "relative_energy_kj_per_mol": 1.0}
{"conformer": "5", "shape": "O1-C2-N3-C4 2°; C2-N3-C4-C5 140°; O1-C2-N15-C16 147°", "relative_energy_kj_per_mol": 3.7}

O=C(N[C@H]1CC[C@H]2NCN[C@@H]2C1)c1cnccn1

{"conformer": "1", "shape": "O1-C2-N3-C4 -1°; C2-N3-C4-C5 158°; O1-C2-C13-C14 -1°; N3 on C4 axial; N8 on C7 equatorial; N10 on C11 equatorial", "relative_energy_kj_per_mol": 0.0}
{"conformer": "2", "shape": "O1-C2-N3-C4 2°; C2-N3-C4-C5 81°; O1-C2-C13-C14 2°; N3 on C4 axial; N8 on C7 equatorial; N10 on C11 equatorial", "relative_energy_kj_per_mol": 2.9}
{"conformer": "3", "shape": "O1-C2-N3-C4 -1°; C2-N3-C4-C5 156°; O1-C2-C13-C14 -2°; N3 on C4 axial; N8 on C7 equatorial; N10 on C11 equatorial", "relative_energy_kj_per_mol": 3.1}
{"conformer": "4", "shape": "O1-C2-N3-C4 2°; C2-N3-C4-C5 78°; O1-C2-C13-C14 1°", "relative_energy_kj_per_mol": 20.6}

O=C(N[C@H]1CC[C@@H]2NCN[C@H]2C1)c1cnccn1

{"conformer": "1", "shape": "O1-C2-N3-C4 3°; C2-N3-C4-C5 81°; O1-C2-C13-C14 1°; N3 on C4 equatorial; N8 on C7 equatorial; N10 on C11 equatorial", "relative_energy_kj_per_mol": 0.0}
{"conformer": "2", "shape": "O1-C2-N3-C4 -3°; C2-N3-C4-C5 152°; O1-C2-C13-C14 -2°; N3 on C4 equatorial; N8 on C7 equatorial; N10 on C11 equatorial", "relative_energy_kj_per_mol": 0.9}
{"conformer": "3", "shape": "O1-C2-N3-C4 3°; C2-N3-C4-C5 83°; O1-C2-C13-C14 2°; N3 on C4 equatorial; N8 on C7 equatorial; N10 on C11 equatorial", "relative_energy_kj_per_mol": 1.9}
{"conformer": "4", "shape": "O1-C2-N3-C4 -4°; C2-N3-C4-C5 152°; O1-C2-C13-C14 -2°; N3 on C4 equatorial; N8 on C7 equatorial; N10 on C11 equatorial", "relative_energy_kj_per_mol": 4.0}
{"conformer": "5", "shape": "O1-C2-N3-C4 1°; C2-N3-C4-C5 -64°; O1-C2-C13-C14 0°; N3 on C4 equatorial; N8 on C7 equatorial; N10 on C11 equatorial", "relative_energy_kj_per_mol": 9.8}